## Computed bond strengths of C=C(COC=CCC(=O)O)NC(C)=O (isolated molecules, 298.15 K, ±0.03 eV)

| bond | radicals formed | bond dissociation enthalpy (eV) |
| --- | --- | --- |
| C-H | C=C(COC=[C]CC(=O)O)NC(C)=O + [H] | 4.930 |
| C-H | [CH]=C(COC=CCC(=O)O)NC(C)=O + [H] | 4.894 |
| C-N | C=[C]COC=CCC(=O)O + CC([NH])=O | 4.792 |
| O-H | C=C(COC=CCC([O])=O)NC(C)=O + [H] | 4.721 |
| C-O | C=C(COC=CC[C]=O)NC(C)=O + [OH] | 4.686 |
| C-H | C=C(CO[C]=CCC(=O)O)NC(C)=O + [H] | 4.673 |
| C-O | C=C(C[O])NC(C)=O + [CH]=CCC(=O)O | 4.408 |
| C-C | [CH]=COCC(=C)NC(C)=O + [CH2]C(=O)O | 4.317 |
| C-C | C=[C]NC(C)=O + [CH2]OC=CCC(=O)O | 4.292 |
| N-H | C=C(COC=CCC(=O)O)[N]C(C)=O + [H] | 4.228 |
| C-H | [CH2]C(=O)NC(=C)COC=CCC(=O)O + [H] | 4.226 |
| C-C | C=C(COC=CCC(=O)O)N[C]=O + [CH3] | 3.835 |
| C-H | C=C([CH]OC=CCC(=O)O)NC(C)=O + [H] | 3.745 |
| C-N | C=C([NH])COC=CCC(=O)O + C[C]=O | 3.628 |
| C-H | C=C(COC=C[CH]C(=O)O)NC(C)=O + [H] | 3.593 |
| C-C | [CH2]C=COCC(=C)NC(C)=O + O=[C]O | 3.386 |
| C-O | [CH2]C(=C)NC(C)=O + [O]C=CCC(=O)O | 2.271 |